## Proton affinities, computed (gas phase, 298.15 K, ±0.7 kcal/mol)

### O=C(Cc1cccc2c(Br)nnc(C=NO)c12)c1nnon1

ion formed,atom,proton affinity (kcal/mol)
O=C(Cc1cccc2c(Br)n[nH+]c(C=NO)c12)c1nnon1,N,224.9
O=C(Cc1cccc2c(Br)[nH+]nc(C=NO)c12)c1nnon1,N,222.8
O=C(Cc1cccc2c(Br)nnc(C=[NH+]O)c12)c1nnon1,N,214.9
O=C(Cc1cccc2c(Br)nnc(C=NO)c12)c1non[nH+]1,N,189.2
O=C(Cc1cccc2c(Br)nnc(C=NO)c12)c1nno[nH+]1,N,184.5
O=C(Cc1cccc2c(Br)nnc(C=NO)c12)c1n[nH+]on1,N,169.2

### O=C(Cc1ccccc1)C1CC2OCNC2NCO1

ion formed,atom,proton affinity (kcal/mol)
O=C(Cc1ccccc1)C1CC2OCNC2[NH2+]CO1,N,225.6
O=C(Cc1ccccc1)C1CC2OC[NH2+]C2NCO1,N,221.4
O=C(Cc1ccccc1)C1CC2[OH+]CNC2NCO1,O,215.9
[OH+]=C(Cc1ccccc1)C1CC2OCNC2NCO1,O,213.3

### O=C(Cc1ccccc1)C1CCCCNC1

ion formed,atom,proton affinity (kcal/mol)
O=C(Cc1ccccc1)C1CCCC[NH2+]C1,N,230.1

### O=C(Cc1ccccc1)c1ccc2[nH]ccc2n1

ion formed,atom,proton affinity (kcal/mol)
O=C(Cc1ccccc1)c1ccc2[nH]ccc2[nH+]1,N,233.7
[OH+]=C(Cc1ccccc1)c1ccc2[nH]ccc2n1,O,220.8

### O=C(Cc1ccccc1)c1ccncn1

ion formed,atom,proton affinity (kcal/mol)
O=C(Cc1ccccc1)c1ccnc[nH+]1,N,216.4
O=C(Cc1ccccc1)c1cc[nH+]cn1,N,212.4
[OH+]=C(Cc1ccccc1)c1ccncn1,O,203.8

### O=C(Cc1ccccc1SC(CCO)c1cnc[nH]1)c1cnns1

ion formed,atom,proton affinity (kcal/mol)
O=C(Cc1ccccc1SC(CCO)c1c[nH+]c[nH]1)c1cnns1,N,241.5
O=C(Cc1ccccc1SC(CCO)c1cnc[nH]1)c1c[nH+]ns1,N,224.6
O=C(Cc1ccccc1SC(CCO)c1cnc[nH]1)c1cn[nH+]s1,N,219.0
O=C(Cc1ccccc1[SH+]C(CCO)c1cnc[nH]1)c1cnns1,S,207.8
OCCC(Sc1ccccc1CC(=[OH+])c1cnns1)c1cnc[nH]1,O,205.6

### O=C(Cc1ccccn1)C1CCCC2CCCC21

ion formed,atom,proton affinity (kcal/mol)
O=C(Cc1cccc[nH+]1)C1CCCC2CCCC21,N,234.4

### O=C(Cc1ccccn1)c1ccc2[nH]nnc2n1

ion formed,atom,proton affinity (kcal/mol)
O=C(Cc1cccc[nH+]1)c1ccc2[nH]nnc2n1,N,237.0
O=C(Cc1ccccn1)c1ccc2[nH]n[nH+]c2n1,N,216.6
O=C(Cc1ccccn1)c1ccc2[nH][nH+]nc2n1,N,201.6

### O=C(Cc1ccn(C#Cc2ccccc2)n1)C1CCSCS1

ion formed,atom,proton affinity (kcal/mol)
O=C(Cc1ccn(C#Cc2ccccc2)[nH+]1)C1CCSCS1,N,226.2
O=C(Cc1ccn(C#Cc2ccccc2)n1)C1CC[SH+]CS1,S,207.0

### O=C(Cc1ccncn1)C12CCCCC1CC2

ion formed,atom,proton affinity (kcal/mol)
O=C(Cc1ccnc[nH+]1)C12CCCCC1CC2,N,226.2
O=C(Cc1cc[nH+]cn1)C12CCCCC1CC2,N,220.8